Geometry, calculated (isolated molecules, Å, at the energy minimum)

O[C@H](c1ccccc1)c1[nH]ncc1OC(F)(F)F, C11H9F3N2O2

27
C11H9F3N2O2
O 0.3586 0.0979 2.7110
C 0.0135 -0.3785 1.4106
C 1.1213 -0.1612 0.4099
C 1.7400 -1.2478 -0.1978
C 2.7717 -1.0480 -1.1116
C 3.1863 0.2416 -1.4165
C 2.5692 1.3332 -0.8086
C 1.5396 1.1332 0.0993
C -1.2341 0.3568 1.0398
N -1.9261 1.0986 1.9264
N -3.0206 1.6842 1.4127
C -3.0417 1.2973 0.1419
C -1.9454 0.4672 -0.1354
O -1.5912 -0.0657 -1.3635
C -2.0489 -1.3100 -1.6050
F -1.5983 -2.1980 -0.7112
F -3.3777 -1.3793 -1.5846
F -1.6241 -1.6709 -2.7998
H 1.2295 -0.2431 2.9243
H -0.2077 -1.4490 1.4574
H 1.4078 -2.2515 0.0351
H 3.2442 -1.8970 -1.5847
H 3.9840 0.3999 -2.1280
H 2.8872 2.3375 -1.0490
H 1.0506 1.9780 0.5664
H -1.6641 1.2539 2.8832
H -3.8235 1.6208 -0.5221

Rotational constants (GHz): 0.542, 0.385, 0.275

O[C@H](c1ccccc1)c1ccc[nH]1, C11H11NO

24
C11H11NO
O -0.8601 -1.6636 -1.5775
C 0.1903 -0.8554 -1.0494
C 0.1849 -1.0002 0.4570
C -0.7686 -1.7674 1.1174
C -0.7482 -1.8609 2.5085
C 0.2219 -1.1935 3.2435
C 1.1791 -0.4256 2.5837
C 1.1577 -0.3286 1.2001
C 0.0513 0.5696 -1.4695
C 0.7350 1.2991 -2.4162
C 0.1684 2.6026 -2.4434
C -0.8422 2.6240 -1.5132
N -0.9056 1.3884 -0.9320
H -0.9528 -1.4282 -2.5032
H 1.1533 -1.2124 -1.4289
H -1.5173 -2.2901 0.5421
H -1.4929 -2.4596 3.0141
H 0.2353 -1.2683 4.3216
H 1.9370 0.0996 3.1477
H 1.8912 0.2807 0.6869
H 1.5524 0.9320 -3.0136
H 0.4676 3.4272 -3.0658
H -1.5101 3.4127 -1.2173
H -1.5277 1.1176 -0.1925

Rotational constants (GHz): 1.650, 0.527, 0.468

O[C@H](c1ccccc1)c1cccc2occc12, C15H12O2

29
C15H12O2
O -0.0832 0.5549 2.4492
C -0.6251 -0.2751 1.4263
C 0.4705 -1.2055 0.9512
C 0.2746 -1.9671 -0.2011
C 1.2553 -2.8475 -0.6392
C 2.4472 -2.9727 0.0680
C 2.6469 -2.2147 1.2148
C 1.6622 -1.3359 1.6587
C -1.2062 0.5522 0.3089
C -2.5531 0.4802 -0.0156
C -3.1105 1.2515 -1.0487
C -2.3330 2.1279 -1.7890
C -0.9896 2.1922 -1.4493
O -0.0586 2.9812 -2.0532
C 1.1233 2.7192 -1.4119
C 0.9870 1.8027 -0.4290
C -0.4062 1.4363 -0.4319
H -0.7523 1.2051 2.6733
H -1.4327 -0.8870 1.8451
H -0.6446 -1.8612 -0.7631
H 1.0922 -3.4298 -1.5352
H 3.2133 -3.6538 -0.2746
H 3.5711 -2.3050 1.7684
H 1.8159 -0.7459 2.5492
H -3.1915 -0.1935 0.5417
H -4.1648 1.1599 -1.2671
H -2.7426 2.7298 -2.5860
H 1.9713 3.2699 -1.7756
H 1.7630 1.4315 0.2157

Rotational constants (GHz): 0.843, 0.343, 0.316

O[C@H](c1ccccc1)c1ccccn1, C12H11NO

25
C12H11NO
O -1.5712 1.5424 1.3354
C -0.4157 1.2827 0.5827
C -0.7730 0.7759 -0.7958
C -1.7732 -0.1824 -0.9504
C -2.0712 -0.6840 -2.2103
C -1.3726 -0.2340 -3.3283
C -0.3806 0.7269 -3.1803
C -0.0864 1.2316 -1.9164
C 0.4773 0.2863 1.3135
C 1.6344 -0.2314 0.7313
C 2.4006 -1.1244 1.4600
C 1.9897 -1.4745 2.7433
C 0.8289 -0.9063 3.2394
N 0.0843 -0.0398 2.5421
H -1.4215 1.1148 2.1930
H 0.1605 2.2087 0.4616
H -2.3207 -0.5166 -0.0804
H -2.8507 -1.4242 -2.3240
H -1.6081 -0.6249 -4.3080
H 0.1564 1.0910 -4.0449
H 0.6761 1.9927 -1.8030
H 1.9096 0.0535 -0.2740
H 3.3011 -1.5461 1.0367
H 2.5536 -2.1716 3.3448
H 0.4727 -1.1463 4.2322

Rotational constants (GHz): 1.422, 0.447, 0.401

O[C@H](c1ccccc1)c1ccnnc1CCCc1ccccc1, C20H20N2O

43
C20H20N2O
O 0.0075 0.7803 1.5477
C -1.2744 0.3701 1.1106
C -1.5318 -1.0313 1.6279
C -2.6413 -1.7446 1.1744
C -2.9080 -3.0183 1.6613
C -2.0664 -3.5924 2.6086
C -0.9612 -2.8836 3.0639
C -0.6928 -1.6074 2.5775
C -1.4473 0.4591 -0.3912
C -2.4380 1.2559 -0.9194
C -2.5926 1.2897 -2.3041
N -1.8369 0.5853 -3.1341
N -0.8648 -0.1797 -2.6308
C -0.6530 -0.2516 -1.3169
C 0.4860 -1.1375 -0.8889
C 1.6483 -1.1891 -1.8814
C 2.1629 0.1880 -2.3291
C 2.2689 1.1933 -1.2136
C 1.4578 2.3281 -1.2028
C 1.5289 3.2520 -0.1612
C 2.4122 3.0456 0.8936
C 3.2267 1.9160 0.8939
C 3.1553 1.0034 -0.1511
H 0.2677 1.5782 1.0739
H -2.0335 1.0295 1.5504
H -3.2961 -1.3085 0.4305
H -3.7684 -3.5624 1.2978
H -2.2699 -4.5843 2.9866
H -0.3030 -3.3234 3.8001
H 0.1677 -1.0567 2.9257
H -3.0850 1.8407 -0.2781
H -3.3528 1.8976 -2.7748
H 0.8422 -0.7966 0.0807
H 0.0949 -2.1474 -0.7371
H 2.4563 -1.7472 -1.4040
H 1.3565 -1.7441 -2.7717
H 1.4948 0.5816 -3.0933
H 3.1411 0.0572 -2.7964
H 0.7653 2.4896 -2.0200
H 0.9001 4.1319 -0.1781
H 2.4679 3.7575 1.7049
H 3.9161 1.7485 1.7097
H 3.7920 0.1273 -0.1416

Rotational constants (GHz): 0.377, 0.221, 0.184

O[C@H](c1ccccc1)c1nccc2c1NCCCC2, C16H18N2O

37
C16H18N2O
O -0.0314 1.3778 3.3877
C -0.0442 0.4177 2.3619
C 1.3565 0.2038 1.8205
C 1.9677 1.1932 1.0503
C 3.2528 1.0064 0.5591
C 3.9412 -0.1743 0.8302
C 3.3410 -1.1613 1.6015
C 2.0533 -0.9681 2.0963
C -1.0014 0.8450 1.2550
N -1.5539 2.0418 1.4271
C -2.3738 2.5093 0.4829
C -2.6809 1.7821 -0.6531
C -2.1376 0.5125 -0.8389
C -1.2598 0.0326 0.1388
N -0.6865 -1.2427 0.0177
C 0.2148 -1.4564 -1.1232
C -0.5122 -1.8237 -2.4041
C -1.3967 -0.7165 -2.9581
C -2.5393 -0.3250 -2.0184
H -0.6226 2.0840 3.0765
H -0.3938 -0.5344 2.7827
H 1.4326 2.1110 0.8425
H 3.7196 1.7788 -0.0358
H 4.9410 -0.3193 0.4461
H 3.8735 -2.0754 1.8237
H 1.5889 -1.7324 2.7086
H -2.7947 3.4910 0.6519
H -3.3639 2.1893 -1.3865
H -0.2004 -1.4922 0.8639
H 0.8417 -0.5712 -1.2879
H 0.8796 -2.2731 -0.8433
H 0.2372 -2.0936 -3.1512
H -1.1196 -2.7121 -2.2171
H -0.7923 0.1661 -3.1844
H -1.8293 -1.0537 -3.9013
H -3.2981 0.2228 -2.5775
H -3.0089 -1.2399 -1.6443

Rotational constants (GHz): 0.550, 0.341, 0.247